**Calculated conformers (gas phase, atoms numbered as in the SMILES, hydrogens last, machine-learned potential, ±0.1 kcal/mol)**

COCC/C=C/[C@H]1CO1:

conformer	shape	ΔE (kcal/mol)
1	C1-O2-C3-C4 -180°; O2-C3-C4-C5 -177°; C3-C4-C5-C6 -116°; C5-C6-C7-C8 -71°	0.00
2	C1-O2-C3-C4 179°; O2-C3-C4-C5 -63°; C3-C4-C5-C6 -120°; C5-C6-C7-C8 -70°	0.13
3	C1-O2-C3-C4 -178°; O2-C3-C4-C5 64°; C3-C4-C5-C6 -124°; C5-C6-C7-C8 -71°	0.13
4	C1-O2-C3-C4 -179°; O2-C3-C4-C5 -69°; C3-C4-C5-C6 5°; C5-C6-C7-C8 -70°	0.65
5	C1-O2-C3-C4 -178°; O2-C3-C4-C5 63°; C3-C4-C5-C6 120°; C5-C6-C7-C8 37°	0.97

COCC/C=C/CCl:

conformer	shape	ΔE (kcal/mol)
1	C1-O2-C3-C4 177°; O2-C3-C4-C5 -64°; C3-C4-C5-C6 -123°; C5-C6-C7-Cl8 -118°	0.00
2	C1-O2-C3-C4 178°; O2-C3-C4-C5 -62°; C3-C4-C5-C6 -119°; C5-C6-C7-Cl8 118°	0.11
3	C1-O2-C3-C4 -179°; O2-C3-C4-C5 -178°; C3-C4-C5-C6 -115°; C5-C6-C7-Cl8 -117°	0.38
4	C1-O2-C3-C4 -179°; O2-C3-C4-C5 -177°; C3-C4-C5-C6 -116°; C5-C6-C7-Cl8 117°	0.50
5	C1-O2-C3-C4 -179°; O2-C3-C4-C5 65°; C3-C4-C5-C6 -119°; C5-C6-C7-Cl8 117°	0.61

COCC/C=C/F:

conformer	shape	ΔE (kcal/mol)
1	C1-O2-C3-C4 -178°; O2-C3-C4-C5 63°; C3-C4-C5-C6 121°	0.00
2	C1-O2-C3-C4 -180°; O2-C3-C4-C5 178°; C3-C4-C5-C6 117°	0.21
3	C1-O2-C3-C4 -177°; O2-C3-C4-C5 67°; C3-C4-C5-C6 -114°	0.55
4	C1-O2-C3-C4 179°; O2-C3-C4-C5 67°; C3-C4-C5-C6 -12°	1.02
5	C1-O2-C3-C4 -74°; O2-C3-C4-C5 -57°; C3-C4-C5-C6 -122°	1.43